**Geometry and vibrations (calculated, gas phase, Å, at the energy minimum)**

C[C@]1(S(C)(=O)=O)CCC[C@@H](C#N)[C@H]1N, C9H16N2O2S:

Vibrational wavenumbers, cm⁻¹: 72, 107, 113, 126, 178, 192, 224, 229, 253, 266, 284, 293, 317, 323, 341, 356, 366, 414, 435, 479, 501, 528, 548, 566, 648, 696, 775, 795, 844, 883, 906, 922, 969, 979, 985, 988, 1015, 1033, 1058, 1080, 1117, 1126, 1166, 1176, 1193, 1235, 1255, 1264, 1315, 1323, 1343, 1350, 1354, 1367, 1385, 1393, 1405, 1410, 1421, 1457, 1480, 1488, 1493, 1502, 1509, 1514, 1673, 2287, 3030, 3044, 3050, 3055, 3056, 3065, 3073, 3092, 3106, 3111, 3133, 3154, 3169, 3190, 3487, 3561
Zero-point energy: 666.7 kJ/mol
Entropy at 298.15 K (vibrations below 60 cm^-1 counted as 60): 485.3 J/(mol K)
Rotational constants (GHz): 1.108, 0.462, 0.408

30
C9H16N2O2S
C -1.591 -0.629 -1.334
C -0.709 -0.346 -0.115
S -1.373 -1.460 1.172
C -0.948 -0.782 2.751
O -2.806 -1.423 1.084
O -0.687 -2.719 1.039
C -0.831 1.106 0.359
C -0.231 2.081 -0.648
C 1.230 1.742 -0.910
C 1.350 0.296 -1.407
C 2.750 -0.040 -1.680
N 3.865 -0.297 -1.847
C 0.757 -0.731 -0.417
N 1.563 -0.765 0.803
H -1.259 -0.045 -2.189
H -1.548 -1.684 -1.606
H -2.626 -0.374 -1.122
H 0.118 -0.583 2.794
H -1.232 -1.563 3.453
H -1.535 0.114 2.929
H -1.882 1.335 0.545
H -0.288 1.224 1.296
H -0.309 3.094 -0.255
H -0.792 2.065 -1.585
H 1.808 1.851 0.009
H 1.661 2.413 -1.652
H 0.817 0.204 -2.354
H 0.742 -1.703 -0.918
H 1.437 -1.673 1.234
H 2.548 -0.706 0.568

CS(=O)(=O)c1cc(C#N)cc(C(=O)O)n1, C8H6N2O4S:

Vibrational wavenumbers, cm⁻¹: 32, 70, 82, 104, 115, 147, 178, 199, 227, 267, 287, 304, 360, 380, 388, 457, 484, 510, 536, 547, 607, 628, 688, 696, 728, 776, 800, 872, 914, 939, 958, 975, 982, 1012, 1124, 1173, 1190, 1214, 1274, 1308, 1352, 1380, 1397, 1454, 1456, 1458, 1464, 1585, 1644, 1841, 2291, 3063, 3168, 3183, 3228, 3229, 3671
Zero-point energy: 367.2 kJ/mol
Entropy at 298.15 K (vibrations below 60 cm^-1 counted as 60): 490.5 J/(mol K)
Rotational constants (GHz): 0.633, 0.446, 0.278

21
C8H6N2O4S
C 1.170 0.554 2.763
S 0.797 1.704 1.482
O -0.211 2.609 1.945
O 2.022 2.184 0.928
C 0.011 0.675 0.246
C -1.284 0.958 -0.155
C -1.834 0.153 -1.156
C -3.171 0.394 -1.620
N -4.251 0.588 -1.989
C -1.079 -0.885 -1.692
C 0.208 -1.071 -1.199
C 1.067 -2.181 -1.748
O 0.659 -2.957 -2.565
O 2.300 -2.219 -1.247
N 0.753 -0.311 -0.252
H 1.822 -0.216 2.364
H 0.243 0.140 3.150
H 1.682 1.130 3.531
H -1.831 1.770 0.298
H -1.457 -1.538 -2.463
H 2.385 -1.482 -0.621